Computed conformers (gas phase, atoms numbered as in the SMILES, hydrogens last, from a machine-learned potential, ±0.1 kcal/mol)

**O=C(O)C[C@@H]1C[C@@H]1CO**

conformer: shape, relative energy (kcal/mol)
1: O1-C2-O3-H10 -2°; O1-C2-C4-C5 -34°; C2-C4-C5-C6 154°; C6-C7-C8-O9 -160°; C7-C8-O9-H19 52°; hydrogen bond O9-H···O1 1.96 Å, 0.00
2: O1-C2-O3-H10 -1°; O1-C2-C4-C5 98°; C2-C4-C5-C6 167°; C6-C7-C8-O9 -158°; C7-C8-O9-H19 62°, 1.70
3: O1-C2-O3-H10 180°; O1-C2-C4-C5 110°; C2-C4-C5-C6 169°; C6-C7-C8-O9 -143°; C7-C8-O9-H19 -72°; hydrogen bond O3-H···O9 1.79 Å, 2.49

**O=C(O)C[C@@H]1C[C@H]1CO**

1: O1-C2-O3-H10 0°; O1-C2-C4-C5 -3°; C2-C4-C5-C6 151°; C6-C7-C8-O9 150°; C7-C8-O9-H19 -38°; hydrogen bond O9-H···O1 2.18 Å, 0.00
2: O1-C2-O3-H10 1°; O1-C2-C4-C5 6°; C2-C4-C5-C6 155°; C6-C7-C8-O9 -83°; C7-C8-O9-H19 51°, 2.71
3: O1-C2-O3-H10 0°; O1-C2-C4-C5 5°; C2-C4-C5-C6 154°; C6-C7-C8-O9 41°; C7-C8-O9-H19 78°, 3.30
4: O1-C2-O3-H10 1°; O1-C2-C4-C5 3°; C2-C4-C5-C6 153°; C6-C7-C8-O9 -78°; C7-C8-O9-H19 -64°, 3.54

**COC(=O)C/C(=N/O)C(F)F**

1: C1-O2-C3-O4 0°; O2-C3-C5-C6 -170°; C3-C5-C6-N7 -107°; C6-N7-O8-H17 -178°; C5-C6-C9-F10 -10°, 0.00
2: C1-O2-C3-O4 1°; O2-C3-C5-C6 23°; C3-C5-C6-N7 -111°; C6-N7-O8-H17 -178°; C5-C6-C9-F10 101°, 0.54
3: C1-O2-C3-O4 -1°; O2-C3-C5-C6 160°; C3-C5-C6-N7 118°; C6-N7-O8-H17 -179°; C5-C6-C9-F10 -12°, 1.34
4: C1-O2-C3-O4 0°; O2-C3-C5-C6 -172°; C3-C5-C6-N7 121°; C6-N7-O8-H17 -180°; C5-C6-C9-F10 132°, 3.97

**COC(=O)C/C(=N\O)C(F)F**

1: C1-O2-C3-O4 0°; O2-C3-C5-C6 -180°; C3-C5-C6-N7 78°; C6-N7-O8-H17 -178°; C5-C6-C9-F10 -64°, 0.00
2: C1-O2-C3-O4 1°; O2-C3-C5-C6 31°; C3-C5-C6-N7 64°; C6-N7-O8-H17 -180°; C5-C6-C9-F10 -59°, 0.09
3: C1-O2-C3-O4 -1°; O2-C3-C5-C6 -27°; C3-C5-C6-N7 96°; C6-N7-O8-H17 179°; C5-C6-C9-F10 -63°, 0.55
4: C1-O2-C3-O4 0°; O2-C3-C5-C6 177°; C3-C5-C6-N7 121°; C6-N7-O8-H17 180°; C5-C6-C9-F10 -154°, 2.00

**CS[C@@H](N)C(=O)OCC(F)(F)F**

1: C1-S2-C3-N4 -61°; S2-C3-N4-H17 -44°; S2-C3-C5-O6 -94°; C3-C5-O7-C8 -172°; C5-O7-C8-C9 98°, 0.00
2: C1-S2-C3-N4 -56°; S2-C3-N4-H17 -46°; S2-C3-C5-O6 -91°; C3-C5-O7-C8 -175°; C5-O7-C8-C9 177°, 0.33
3: C1-S2-C3-N4 155°; S2-C3-N4-H17 76°; S2-C3-C5-O6 -97°; C3-C5-O7-C8 -174°; C5-O7-C8-C9 177°, 0.82
4: C1-S2-C3-N4 172°; S2-C3-N4-H17 -56°; S2-C3-C5-O6 91°; C3-C5-O7-C8 173°; C5-O7-C8-C9 -99°, 1.49
5: C1-S2-C3-N4 164°; S2-C3-N4-H17 -55°; S2-C3-C5-O6 88°; C3-C5-O7-C8 176°; C5-O7-C8-C9 -176°, 1.51

**COc1ccc(-c2cccc(/C=C/SC)c2)cc1**

1: C1-O2-C3-C4 179°; C5-C6-C7-C8 141°; C10-C11-C12-C13 165°; C12-C13-S14-C15 149°, 0.00
2: C1-O2-C3-C4 1°; C5-C6-C7-C8 140°; C10-C11-C12-C13 162°; C12-C13-S14-C15 146°, 0.00
3: C1-O2-C3-C4 -180°; C5-C6-C7-C8 140°; C10-C11-C12-C13 -175°; C12-C13-S14-C15 -153°, 0.10
4: C1-O2-C3-C4 0°; C5-C6-C7-C8 -142°; C10-C11-C12-C13 8°; C12-C13-S14-C15 -152°, 0.10
5: C1-O2-C3-C4 -179°; C5-C6-C7-C8 -39°; C10-C11-C12-C13 -173°; C12-C13-S14-C15 -152°, 0.11